Acidities (calculated, isolated molecules, 298.15 K, from a machine-learned potential, ±0.6 kcal/mol):

**C=CC1CCC(NC)Cc2c1ccc(OC(F)(F)F)c2C**

ion formed	atom	deprotonation enthalpy (kcal/mol)
C=CC1CCC([N-]C)Cc2c1ccc(OC(F)(F)F)c2C	N	379.5

**COCC(=O)SC**

ion formed	atom	deprotonation enthalpy (kcal/mol)
CO[CH-]C(=O)SC	C	360.8

**COP(=O)(O)OCc1ccc(C)cc1**

ion formed	atom	deprotonation enthalpy (kcal/mol)
COP(=O)([O-])OCc1ccc(C)cc1	O	327.8